Deprotonation enthalpies, computed (gas phase, 298.15 K, from a machine-learned potential, ±0.5 kcal/mol)

CS(=O)(=O)c1ccc(C2CC2)o1:

ion formed	atom	deprotonation enthalpy (kcal/mol)
[CH2-]S(=O)(=O)c1ccc(C2CC2)o1	C	362.3

C=CCC=COCC(=C)S(C)(=O)=O:

ion formed	atom	deprotonation enthalpy (kcal/mol)
C=CCC=COCC(=C)S([CH2-])(=O)=O	C	361.1

Sc1cc(Br)ccn1:

ion formed	atom	deprotonation enthalpy (kcal/mol)
[S-]c1cc(Br)ccn1	S	333.5

CSC1CCCC1C#N:

ion formed	atom	deprotonation enthalpy (kcal/mol)
CSC1CCC[C-]1C#N	C	365.5

CC#CN1C(=O)CC(=O)NC1=O:

ion formed	atom	deprotonation enthalpy (kcal/mol)
CC#Cn1c(=O)[cH-]c(=O)[nH]c1=O	C	322.3
CC#CN1C(=O)CC(=O)[N-]C1=O	N	331.0

C#CCCCCSC:

ion formed	atom	deprotonation enthalpy (kcal/mol)
[C-]#CCCCCSC	C	375.0

O=C(O)C=Cc1ccccc1:

ion formed	atom	deprotonation enthalpy (kcal/mol)
O=C([O-])C=Cc1ccccc1	O	341.9

C=CC(OC=CO)c1ccc(C(F)(F)F)cc1:

ion formed	atom	deprotonation enthalpy (kcal/mol)
C=CC(OC=C[O-])c1ccc(C(F)(F)F)cc1	O	346.6

CC(=O)CCc1cccc(Cc2ccccc2)c1:

ion formed	atom	deprotonation enthalpy (kcal/mol)
CC(=O)[CH-]Cc1cccc(Cc2ccccc2)c1	C	358.3
[CH2-]C(=O)CCc1cccc(Cc2ccccc2)c1	C	359.9